# Calculated electron affinities of radicals (isolated molecules, 298.15 K, machine-learned potential, ±0.4 kcal/mol)

radical: anion | electron affinity (kcal/mol)
[C]#CCN=CC: [C-]#CCN=CC | 68.5